Electron affinities of radicals (calculated, gas phase, 298.15 K, from a machine-learned potential, ±2 kJ/mol)

radical,anion,electron affinity (kJ/mol)
[CH2]C(=O)c1cc(C(N)=O)on1,[CH2-]C(=O)c1cc(C(N)=O)on1,231.7
CC(=O)c1cc(C([NH])=O)on1,CC(=O)c1cc(C([NH-])=O)on1,347.8